Computed deprotonation enthalpies (isolated molecules, 298.15 K, machine-learned potential, ±2 kJ/mol)

CSc1ncc2c(n1)CC2O

| ion formed | atom | deprotonation enthalpy (kJ/mol) |
| --- | --- | --- |
| CSc1ncc2c(n1)CC2[O-] | O | 1490.2 |

CC(=O)Nc1cccc(C=CCN(C)C)c1

| ion formed | atom | deprotonation enthalpy (kJ/mol) |
| --- | --- | --- |
| CC(=O)[N-]c1cccc(C=CCN(C)C)c1 | N | 1450.6 |
| [CH2-]C(=O)Nc1cccc(C=CCN(C)C)c1 | C | 1532.0 |

CC(=O)OC=CCOO

| ion formed | atom | deprotonation enthalpy (kJ/mol) |
| --- | --- | --- |
| [CH2-]C(=O)OC=CCOO | C | 1485.9 |
| CC(=O)OC=CCO[O-] | O | 1518.9 |

CC(=O)Nc1cccc(C(=O)CS(C)(=O)=O)c1

| ion formed | atom | deprotonation enthalpy (kJ/mol) |
| --- | --- | --- |
| CC(=O)Nc1cccc(C(=O)[CH-]S(C)(=O)=O)c1 | C | 1396.9 |
| CC(=O)[N-]c1cccc(C(=O)CS(C)(=O)=O)c1 | N | 1413.9 |
| [CH2-]S(=O)(=O)CC(=O)c1cccc(NC(C)=O)c1 | C | 1498.1 |
| [CH2-]C(=O)Nc1cccc(C(=O)CS(C)(=O)=O)c1 | C | 1499.4 |

c1ccc2c(c1)CCOCN2

| ion formed | atom | deprotonation enthalpy (kJ/mol) |
| --- | --- | --- |
| c1ccc2c(c1)CCOC[N-]2 | N | 1523.8 |

O=c1ccoc(O)c1

| ion formed | atom | deprotonation enthalpy (kJ/mol) |
| --- | --- | --- |
| O=c1ccoc([O-])c1 | O | 1341.7 |

N#Cc1ccc(-c2cc(C(F)(F)F)[nH]n2)cc1

| ion formed | atom | deprotonation enthalpy (kJ/mol) |
| --- | --- | --- |
| N#Cc1ccc(-c2cc(C(F)(F)F)[n-]n2)cc1 | N | 1359.1 |

CC(CCS)C1CC1

| ion formed | atom | deprotonation enthalpy (kJ/mol) |
| --- | --- | --- |
| CC(CC[S-])C1CC1 | S | 1471.8 |

CC(=O)OCNC(=O)OC[N+](=O)[O-]

| ion formed | atom | deprotonation enthalpy (kJ/mol) |
| --- | --- | --- |
| CC(=O)OC[N-]C(=O)OC[N+](=O)[O-] | N | 1428.0 |
| CC(=O)OCNC(=O)O[CH-][N+](=O)[O-] | C | 1457.2 |
| [CH2-]C(=O)OCNC(=O)OC[N+](=O)[O-] | C | 1489.8 |

COP(=O)(OC)c1ncccc1CO

| ion formed | atom | deprotonation enthalpy (kJ/mol) |
| --- | --- | --- |
| COP(=O)(OC)c1ncccc1C[O-] | O | 1533.8 |